# Computed conformers (isolated molecules, atoms numbered as in the SMILES, hydrogens last, machine-learned potential, ±0.1 kcal/mol)

## COC(=O)c1ccc2ccc(SC)cc2n1

conformer,shape,ΔE (kcal/mol)
1,C1-O2-C3-O4 0°; O2-C3-C5-C6 176°; C10-C11-S12-C13 179°,0.00
2,C1-O2-C3-O4 0°; O2-C3-C5-C6 -180°; C10-C11-S12-C13 1°,1.67
3,C1-O2-C3-O4 0°; O2-C3-C5-C6 -180°; C10-C11-S12-C13 59°,2.16

## O=C(Nc1csc(OC(F)(F)F)c1)N[C@@H]1CC[C@@H]2CCCO[C@@H]2C1

conformer,shape,ΔE (kcal/mol)
1,O1-C2-N3-C4 -3°; C2-N3-C4-C5 4°; S6-C7-O8-C9 101°; C7-O8-C9-F10 63°; O1-C2-N14-C15 -7°; hydrogen bond N14-H···O22 2.06 Å,0.00
2,O1-C2-N3-C4 4°; C2-N3-C4-C5 4°; S6-C7-O8-C9 108°; C7-O8-C9-F10 -177°; O1-C2-N14-C15 -162°; hydrogen bond N3-H···O22 1.91 Å,0.69
3,O1-C2-N3-C4 -1°; C2-N3-C4-C5 1°; S6-C7-O8-C9 -100°; C7-O8-C9-F10 -63°; O1-C2-N14-C15 -12°,2.53
4,O1-C2-N3-C4 2°; C2-N3-C4-C5 1°; S6-C7-O8-C9 179°; C7-O8-C9-F10 180°; O1-C2-N14-C15 16°; hydrogen bond N14-H···O22 2.23 Å,4.03
5,O1-C2-N3-C4 0°; C2-N3-C4-C5 5°; S6-C7-O8-C9 178°; C7-O8-C9-F10 -179°; O1-C2-N14-C15 -161°; hydrogen bond N3-H···O22 1.88 Å,5.11

## O=C(Nc1csc(OC(F)(F)F)c1)N[C@@H]1CC[C@H]2CCCO[C@@H]2C1

conformer,shape,ΔE (kcal/mol)
1,O1-C2-N3-C4 2°; C2-N3-C4-C5 -3°; S6-C7-O8-C9 95°; C7-O8-C9-F10 -60°; O1-C2-N14-C15 12°; N14 on C15 equatorial; C19 on C18 equatorial; O22 on C23 equatorial; C17 on C18 equatorial; C24 on C23 equatorial,0.00
2,O1-C2-N3-C4 178°; C2-N3-C4-C5 -130°; S6-C7-O8-C9 103°; C7-O8-C9-F10 62°; O1-C2-N14-C15 -7°; N14 on C15 equatorial; C19 on C18 equatorial; O22 on C23 equatorial; C17 on C18 equatorial; C24 on C23 equatorial,0.42
3,O1-C2-N3-C4 177°; C2-N3-C4-C5 52°; S6-C7-O8-C9 -100°; C7-O8-C9-F10 178°; O1-C2-N14-C15 -4°; N14 on C15 equatorial; C19 on C18 equatorial; O22 on C23 equatorial; C17 on C18 equatorial; C24 on C23 equatorial,1.39
4,O1-C2-N3-C4 -167°; C2-N3-C4-C5 30°; S6-C7-O8-C9 102°; C7-O8-C9-F10 63°; O1-C2-N14-C15 -4°; N14 on C15 equatorial; C19 on C18 equatorial; O22 on C23 equatorial; C17 on C18 equatorial; C24 on C23 equatorial,1.45
5,O1-C2-N3-C4 168°; C2-N3-C4-C5 -29°; S6-C7-O8-C9 170°; C7-O8-C9-F10 -178°; O1-C2-N14-C15 7°; N14 on C15 equatorial; C19 on C18 equatorial; O22 on C23 equatorial; C17 on C18 equatorial; C24 on C23 equatorial,3.48

## O=C(Nc1csc(OC(F)(F)F)c1)N[C@@H]1CC[C@H]2CCCO[C@H]2C1

conformer,shape,ΔE (kcal/mol)
1,O1-C2-N3-C4 -1°; C2-N3-C4-C5 2°; S6-C7-O8-C9 100°; C7-O8-C9-F10 -178°; O1-C2-N14-C15 -11°,0.00
2,O1-C2-N3-C4 -5°; C2-N3-C4-C5 3°; S6-C7-O8-C9 -103°; C7-O8-C9-F10 -63°; O1-C2-N14-C15 -11°,0.03
3,O1-C2-N3-C4 -3°; C2-N3-C4-C5 0°; S6-C7-O8-C9 -100°; C7-O8-C9-F10 178°; O1-C2-N14-C15 -9°,0.55
4,O1-C2-N3-C4 0°; C2-N3-C4-C5 2°; S6-C7-O8-C9 103°; C7-O8-C9-F10 -58°; O1-C2-N14-C15 -10°,1.29
5,O1-C2-N3-C4 1°; C2-N3-C4-C5 -6°; S6-C7-O8-C9 98°; C7-O8-C9-F10 61°; O1-C2-N14-C15 10°,1.62